Calculated electron affinities of radicals (isolated molecules, 298.15 K, from a machine-learned potential, ±1.9 kJ/mol):

radical: anion | electron affinity (kJ/mol)
CCC([O])CC(N)=O: CCC([O-])CC(N)=O | 281
CCC(O)[CH]C(N)=O: CCC(O)[CH-]C(N)=O | 183
CCC(O)CC([NH])=O: CCC(O)CC([NH-])=O | 321
CCC([O])CC1CC1: CCC([O-])CC1CC1 | 191
CCC([O])CCO: CCC([O-])CCO | 258
CCC(O)CC[O]: CCC(O)CC[O-] | 242
CCC([O])CN=[N+]=[N-]: CCC([O-])CN=[N+]=[N-] | 238
CCC([O])COC: CCC([O-])COC | 200
CCC([O])COC(C)=O: CCC([O-])COC(C)=O | 221
[CH2]C(=O)OCC(O)CC: [CH2-]C(=O)OCC(O)CC | 215
CCC(O)CP([O])(=O)O: CCC(O)CP(=O)([O-])O | 439
CCC([O])CS(C)(=O)=O: CCC([O-])CS(C)(=O)=O | 278
CCC(O)[CH]S(C)(=O)=O: CCC(O)[CH-]S(C)(=O)=O | 232
[CH2]S(=O)(=O)CC(O)CC: [CH2-]S(=O)(=O)CC(O)CC | 247